Proton affinities, calculated (isolated molecules, 298.15 K, ±2 kJ/mol)

CCC1CCCCC1OC

| ion formed | atom | proton affinity (kJ/mol) |
| --- | --- | --- |
| CCC1CCCCC1[OH+]C | O | 846.5 |

NCNC(=O)C(F)CC(=O)O

| ion formed | atom | proton affinity (kJ/mol) |
| --- | --- | --- |
| [NH3+]CNC(=O)C(F)CC(=O)O | N | 943.1 |
| NCNC(=[OH+])C(F)CC(=O)O | O | 904.6 |